# Tautomers (calculated, gas phase, 298.15 K, from a machine-learned potential, ±0.4 kcal/mol)

| tautomer A | tautomer B | ΔH (A to B) (kcal/mol) | ΔG (A to B) (kcal/mol) |
| --- | --- | --- | --- |
| N#Cc1conc1N | N#Cc1co[nH]c1=N | 20.5 | 20.6 |
| N#Cc1n[nH]cc1N | N#Cc1[nH]ncc1N | 0.2 | 0.1 |
| N#Cc1ncc(N)nn1 | N#Cc1ncc(=N)[nH]n1 | 8.3 | 8.4 |
| N#Cc1nccnc1N | N#Cc1ncc[nH]c1=N | 16.4 | 16.5 |
| N#Cc1nn[nH]n1 | N#Cc1nnn[nH]1 | 3.0 | 2.9 |
| N#Cc1nnc(N)[nH]1 | N#Cc1nc(=N)[nH][nH]1 | 19.6 | 19.9 |
| N#Cc1nnc(N)[nH]1 | N#Cc1nc(N)n[nH]1 | -6.7 | -6.5 |
| N#Cc1nnc(N)[nH]1 | N#Cc1n[nH]c(N)n1 | -7.3 | -7.2 |
| N#Cc1nnc(N)[nH]1 | N#Cc1n[nH]c(=N)[nH]1 | 7.8 | 7.5 |